Distorted molecules, computed positions (Å) and forces (kcal/mol/Å, ±0.2). Atoms in the order of the SMILES, hydrogens last

**CC(=O)O[C@H](C)S(C)(=O)=O**

Energy above the relaxed shape: 6.1 kcal/mol

| atom | x (Å) | y (Å) | z (Å) | Fx (kcal/mol/Å) | Fy (kcal/mol/Å) | Fz (kcal/mol/Å) |
| --- | --- | --- | --- | --- | --- | --- |
| C1 | 1.702 | -2.139 | 1.119 | -5.5 | 7.8 | -18.9 |
| C2 | 0.809 | -0.914 | 1.132 | 3.3 | -33.6 | 3.0 |
| O3 | 0.808 | -0.085 | 1.992 | -2.3 | 16.8 | 4.4 |
| O4 | -0.029 | -0.945 | 0.071 | -3.7 | 16.2 | -2.5 |
| C5 | -1.000 | 0.137 | -0.015 | 6.1 | -38.0 | 16.9 |
| C6 | -2.257 | -0.473 | -0.566 | -33.6 | 2.3 | -18.8 |
| S7 | -0.397 | 1.377 | -1.111 | -58.9 | 63.8 | -18.1 |
| C8 | 1.066 | 1.970 | -0.421 | 41.2 | -34.0 | 8.7 |
| O9 | -1.384 | 2.480 | -1.011 | 37.0 | -44.8 | -1.8 |
| O10 | -0.141 | 0.799 | -2.394 | 4.4 | -4.0 | 3.3 |
| H11 | 2.173 | -2.176 | 0.129 | 0.5 | -3.1 | 6.7 |
| H12 | 2.441 | -2.046 | 1.895 | 4.3 | -0.4 | 5.0 |
| H13 | 1.123 | -3.059 | 1.235 | -0.1 | 6.3 | 0.8 |
| H14 | -1.126 | 0.547 | 0.987 | -0.4 | 5.6 | -4.7 |
| H15 | -2.110 | -0.944 | -1.567 | 3.3 | 8.3 | 20.2 |
| H16 | -2.683 | -1.219 | 0.126 | 10.9 | 6.4 | -5.0 |
| H17 | -3.043 | 0.307 | -0.696 | 15.3 | -9.8 | 2.4 |
| H18 | 1.371 | 2.799 | -1.031 | 1.1 | 9.4 | -4.6 |
| H19 | 0.935 | 2.227 | 0.615 | -5.9 | 7.0 | 6.0 |
| H20 | 1.852 | 1.166 | -0.463 | -17.1 | 17.7 | -3.0 |

Bond to hydrogen, length, relaxed length, force on H away from its neighbour:
C1–H11 1.097 1.087 -5.7
C1–H12 1.076 1.084 6.5
C1–H13 1.093 1.089 -5.2
C5–H14 1.090 1.089 -2.2
C6–H15 1.116 1.087 -21.2
C6–H16 1.103 1.087 -11.7
C6–H17 1.115 1.087 -17.9
C8–H18 1.073 1.088 10.2
C8–H19 1.075 1.085 8.2
C8–H20 1.125 1.085 -24.5

**O=CC[C@H](Cl)Cc1ccc(F)cc1**

Energy above the relaxed shape: 6.5 kcal/mol

| atom | x (Å) | y (Å) | z (Å) | Fx (kcal/mol/Å) | Fy (kcal/mol/Å) | Fz (kcal/mol/Å) |
| --- | --- | --- | --- | --- | --- | --- |
| O1 | 2.447 | 2.003 | 0.693 | 0.3 | 0.9 | -0.7 |
| C2 | 2.153 | 1.094 | 1.432 | -0.3 | -1.1 | 0.9 |
| C3 | 0.757 | 0.774 | 1.884 | 0.0 | 0.0 | 0.2 |
| C4 | -0.312 | 1.660 | 1.274 | 0.2 | 0.0 | 0.2 |
| Cl5 | -1.864 | 1.286 | 2.110 | -0.1 | 0.1 | 0.2 |
| C6 | -0.478 | 1.521 | -0.241 | -3.1 | 1.3 | 1.5 |
| C7 | -0.516 | 0.102 | -0.740 | 35.8 | 3.1 | -10.2 |
| C8 | 0.702 | -0.433 | -1.288 | -131.7 | -88.5 | 11.6 |
| C9 | 0.634 | -1.800 | -1.719 | 18.8 | 34.0 | 5.7 |
| C10 | -0.533 | -2.531 | -1.608 | 2.0 | 6.3 | 1.4 |
| F11 | -0.543 | -3.808 | -2.026 | 0.8 | 1.1 | 0.1 |
| C12 | -1.694 | -1.989 | -1.090 | -1.0 | -0.5 | 0.1 |
| C13 | -1.678 | -0.668 | -0.659 | 7.5 | -1.5 | -2.7 |
| H14 | 2.936 | 0.429 | 1.839 | -0.2 | 0.2 | -0.1 |
| H15 | 0.559 | -0.279 | 1.668 | 0.2 | 0.1 | -0.1 |
| H16 | 0.743 | 0.864 | 2.974 | 0.1 | 0.0 | -0.1 |
| H17 | -0.111 | 2.701 | 1.509 | 0.0 | 0.2 | 0.0 |
| H18 | 0.368 | 2.038 | -0.692 | -0.1 | 0.2 | 0.1 |
| H19 | -1.383 | 2.055 | -0.529 | -0.3 | 0.7 | 0.1 |
| H20 | 1.534 | 0.110 | -1.370 | 71.2 | 46.5 | -7.1 |
| H21 | 1.516 | -2.256 | -2.144 | -0.5 | -3.8 | -1.1 |
| H22 | -2.588 | -2.593 | -1.032 | -0.1 | -0.1 | 0.0 |
| H23 | -2.580 | -0.231 | -0.254 | 0.7 | 0.8 | 0.0 |

Bond to hydrogen, length, relaxed length, force on H away from its neighbour:
C2–H14 1.105 1.105 -0.3
C3–H15 1.093 1.093 -0.1
C3–H16 1.094 1.094 -0.1
C4–H17 1.086 1.086 0.2
C6–H18 1.089 1.089 0.0
C6–H19 1.090 1.090 0.6
C8–H20 0.997 1.083 85.3
C9–H21 1.080 1.080 1.6
C12–H22 1.080 1.080 0.1
C13–H23 1.081 1.081 -0.3